# Calculated reaction enthalpies from bond strengths (gas phase, 298.15 K, bond dissociation enthalpies in kcal/mol, machine-learned potential, ±0.5 kcal/mol)

Oc1cocc1F + CCl → C + Oc1c(F)coc1Cl; broken H-C in Oc1cocc1F 121.6, C-Cl in CCl 83.6; formed H-C in C 104.7, C-Cl in Oc1c(F)coc1Cl 102.3; ΔH 205.2 - 207.0 = -1.8 kcal/mol

Oc1cocc1O + C → CO + Oc1ccoc1; broken O-C in Oc1cocc1O 113.8, C-H in C 104.7; formed O-C in CO 91.8, C-H in Oc1ccoc1 120.5; ΔH 218.5 - 212.3 = 6.2 kcal/mol